Conformers (computed, isolated molecules, atoms numbered as in the SMILES, hydrogens last, ±0.1 kcal/mol):

**N#Cc1c[nH]nc1/N=C(\c1cccc2nnncc12)C(F)F**

| conformer | shape | ΔE (kcal/mol) |
| --- | --- | --- |
| 1 | N6-C7-N8-C9 -123°; N8-C9-C10-C11 -119°; N8-C9-C20-F21 120° | 0.00 |
| 2 | N6-C7-N8-C9 -43°; N8-C9-C10-C11 121°; N8-C9-C20-F21 -118° | 1.10 |

**Cc1ccc(NN)cc1**

| conformer | shape | ΔE (kcal/mol) |
| --- | --- | --- |
| 1 | C4-C5-N6-N7 157°; C5-N6-N7-H16 -33° | 0.00 |
| 2 | C4-C5-N6-N7 24°; C5-N6-N7-H16 -150° | 1.20 |

19
Cc1ccc(NN)cc1 conformer 1, 0.00 kcal/mol
C -1.24 2.52 1.32
C -0.60 1.29 0.75
C 0.14 0.42 1.57
C 0.76 -0.71 1.04
C 0.67 -1.00 -0.32
N 1.36 -2.11 -0.82
N 0.93 -2.70 -2.03
C -0.06 -0.14 -1.14
C -0.68 0.98 -0.60
H -1.55 2.36 2.35
H -0.55 3.36 1.32
H -2.12 2.81 0.74
H 0.21 0.62 2.63
H 1.32 -1.37 1.69
H 1.50 -2.83 -0.13
H -0.08 -2.62 -2.12
H 1.35 -2.19 -2.80
H -0.14 -0.33 -2.20
H -1.24 1.64 -1.26

19
Cc1ccc(NN)cc1 conformer 2, 1.20 kcal/mol
C 2.54 0.00 -1.89
C 1.31 0.04 -1.04
C 0.88 -1.07 -0.32
C -0.27 -1.04 0.46
C -1.03 0.12 0.54
N -2.24 0.18 1.26
N -2.38 -0.77 2.29
C -0.61 1.25 -0.17
C 0.54 1.21 -0.94
H 3.15 0.90 -1.75
H 2.28 -0.05 -2.95
H 3.15 -0.86 -1.65
H 1.46 -1.98 -0.36
H -0.59 -1.92 1.01
H -2.45 1.13 1.54
H -3.36 -0.98 2.40
H -2.02 -0.41 3.17
H -1.19 2.16 -0.11
H 0.84 2.09 -1.48